Computed positions (Å), relaxed positions (Å), forces (eV/Å, ±0.009) and work on the way back, half of force times distance (eV), a distorted molecule. Atoms in the order of the SMILES, hydrogens last

O=C(CF)C(=O)CF:

atom x y z x0 y0 z0 Fx Fy Fz work
O1 0.69 0.56 -1.45 0.68 0.56 -1.48 0.06 0.47 -1.86 0.03
C2 0.62 0.35 -0.29 0.63 0.32 -0.30 -0.17 -0.90 1.84 0.00
C3 1.70 0.64 0.70 1.73 0.62 0.69 1.29 -1.61 -1.53 0.04
F4 2.79 1.13 0.02 2.79 1.18 0.04 0.04 0.19 0.23 0.01
C5 -0.59 -0.35 0.32 -0.62 -0.33 0.30 -0.57 0.89 -2.16 0.04
O6 -0.67 -0.58 1.47 -0.68 -0.57 1.48 0.02 -0.53 1.96 0.01
C7 -1.71 -0.61 -0.68 -1.73 -0.62 -0.69 0.41 -0.04 0.42 -0.01
F8 -2.74 -1.23 -0.05 -2.78 -1.21 -0.05 -0.43 0.07 0.18 0.01
H9 1.38 1.31 1.43 1.36 1.31 1.45 -0.61 1.49 1.51 0.02
H10 2.00 -0.30 1.20 2.04 -0.30 1.18 -0.17 0.25 -0.09 0.00
H11 -1.36 -1.25 -1.46 -1.36 -1.28 -1.47 0.32 -0.37 -0.61 0.01
H12 -2.02 0.33 -1.14 -2.05 0.31 -1.15 -0.18 0.09 0.10 0.00

Sum of the work: 0.16 eV. Energy above the relaxed shape: 0.16 eV